**Reaction energies, computed (gas phase, 298.15 K, ±0.03 eV)**

reaction: reaction enthalpy (eV)
C#CCS(=O)(=O)NCNC=O + CC → C#CCS(=O)(=O)NCNC(C)=O + C: -0.416
CC(=O)Oc1csc(C(=O)O)n1 + O → CC(=O)Oc1csc(C=O)n1 + OO: 3.729
CC(=O)NCC(O)(O)c1ccc(Cl)c(Cl)c1 + Cl → CC(=O)NCC(O)(O)c1ccc(Cl)cc1 + ClCl: 1.188